## Effects of one substituent, computed (gas phase, 298.15 K, machine-learned potential, ±0.5 kcal/mol)

### Bond dissociation enthalpy

substituent: molecule, product, bond dissociation enthalpy (kcal/mol)
- 2-furyl: CP(C)CC(=O)Cc1ccco1, CP(C)CC(=O)[CH]c1ccco1 + [H], 79.3
- vinyl: C=CCC(=O)CP(C)C, C=C[CH]C(=O)CP(C)C + [H], 80.8
- hydroxy: CP(C)CC(=O)CO, CP(C)CC(=O)[CH]O + [H], 80.9
- 4-chlorophenyl: CP(C)CC(=O)Cc1ccc(Cl)cc1, CP(C)CC(=O)[CH]c1ccc(Cl)cc1 + [H], 83.5
- cyanomethyl: CP(C)CC(=O)CCC#N, CP(C)CC(=O)[CH]CC#N + [H], 93.9
- H: CC(=O)CP(C)C, [CH2]C(=O)CP(C)C + [H], 96.3

### Deprotonation enthalpy

substituent: molecule, product, deprotonation enthalpy (kcal/mol)
- carboxy: CS(=O)(=O)CNCC(=O)O, CS(=O)(=O)[CH-]NCC(=O)O, 356.2
- cyano: CS(=O)(=O)CNCC#N, CS(=O)(=O)[CH-]NCC#N, 357.5
- nitro: CS(=O)(=O)CNC[N+](=O)[O-], CS(=O)(=O)[CH-]NC[N+](=O)[O-], 357.8
- acetamido: CC(=O)NCNCS(C)(=O)=O, CC(=O)NCN[CH-]S(C)(=O)=O, 358.3
- hydroxymethyl: CS(=O)(=O)CNCCO, CS(=O)(=O)[CH-]NCCO, 361.0
- acetoxy: CC(=O)OCNCS(C)(=O)=O, CC(=O)OCN[CH-]S(C)(=O)=O, 362.7
- fluoro: CS(=O)(=O)CNCF, CS(=O)(=O)[CH-]NCF, 363.2
- methylthio: CSCNCS(C)(=O)=O, CSCN[CH-]S(C)(=O)=O, 364.5
- formyl: CS(=O)(=O)CNCC=O, CS(=O)(=O)[CH-]NCC=O, 364.9
- methoxy: COCNCS(C)(=O)=O, COCN[CH-]S(C)(=O)=O, 365.0
- ethynyl: C#CCNCS(C)(=O)=O, C#CCN[CH-]S(C)(=O)=O, 366.0
- acetyl: CC(=O)CNCS(C)(=O)=O, CC(=O)CN[CH-]S(C)(=O)=O, 366.8
- aminomethyl: CS(=O)(=O)CNCCN, CS(=O)(=O)[CH-]NCCN, 367.3
- benzyl: CS(=O)(=O)CNCCc1ccccc1, CS(=O)(=O)[CH-]NCCc1ccccc1, 368.2
- vinyl: C=CCNCS(C)(=O)=O, C=CCN[CH-]S(C)(=O)=O, 368.2
- dimethylamino: CN(C)CNCS(C)(=O)=O, CN(C)CN[CH-]S(C)(=O)=O, 368.3
- tert-butyl: CC(C)(C)CNCS(C)(=O)=O, CC(C)(C)CN[CH-]S(C)(=O)=O, 368.5
- isopropyl: CC(C)CNCS(C)(=O)=O, CC(C)CN[CH-]S(C)(=O)=O, 368.7
- methyl: CCNCS(C)(=O)=O, CCN[CH-]S(C)(=O)=O, 369.7
- H: CNCS(C)(=O)=O, CN[CH-]S(C)(=O)=O, 369.8

- 2-hydroxyethyl: CC(O)(O)CCCO, CC([O-])(O)CCCO, 348.5
- acetyl: CC(=O)CC(C)(O)O, CC(=O)CC(C)([O-])O, 356.0
- 4-methylphenyl: Cc1ccc(CC(C)(O)O)cc1, Cc1ccc(CC(C)([O-])O)cc1, 360.1
- methoxycarbonyl: COC(=O)CC(C)(O)O, COC(=O)CC(C)([O-])O, 360.6
- methoxy: COCC(C)(O)O, COCC(C)([O-])O, 361.2
- cyclopropyl: CC(O)(O)CC1CC1, CC([O-])(O)CC1CC1, 363.8
- H: CC(C)(O)O, CC(C)([O-])O, 365.5